# Computed conformers (isolated molecules, atoms numbered as in the SMILES, hydrogens last, machine-learned potential, ±0.4 kJ/mol)

## O=C(O)C[C@H]1C=C[C@H](C(=O)O)C=C1

conformer  shape                                                                                         ΔE (kJ/mol)
1          O1-C2-O3-H14 1°; O1-C2-C4-C5 11°; C2-C4-C5-C6 66°; C7-C8-C9-O10 -125°; C8-C9-O11-H21 -180°    0.0
2          O1-C2-O3-H14 -1°; O1-C2-C4-C5 -13°; C2-C4-C5-C6 169°; C7-C8-C9-O10 -127°; C8-C9-O11-H21 180°  0.5
3          O1-C2-O3-H14 0°; O1-C2-C4-C5 125°; C2-C4-C5-C6 176°; C7-C8-C9-O10 -6°; C8-C9-O11-H21 179°     4.2
4          O1-C2-O3-H14 0°; O1-C2-C4-C5 122°; C2-C4-C5-C6 175°; C7-C8-C9-O10 -124°; C8-C9-O11-H21 180°   4.4
5          O1-C2-O3-H14 -1°; O1-C2-C4-C5 83°; C2-C4-C5-C6 -64°; C7-C8-C9-O10 -126°; C8-C9-O11-H21 179°   7.0

## CC(=O)[C@@H](N)c1ccccc1

conformer  shape                                                                                  ΔE (kJ/mol)
1          C1-C2-C4-N5 159°; C2-C4-N5-H16 148°; C2-C4-C6-C7 -63°                                  0.0
2          C1-C2-C4-N5 170°; C2-C4-N5-H16 141°; C2-C4-C6-C7 -65°; hydrogen bond N5-H···O3 2.15 Å  1.4
3          C1-C2-C4-N5 -40°; C2-C4-N5-H16 -68°; C2-C4-C6-C7 77°                                   4.7

## CC(C)(C)[C@@H]1CCC=C1Cl

conformer  shape              ΔE (kJ/mol)
1          C1-C2-C5-C6 52°    0.0
2          C1-C2-C5-C6 -165°  1.7

## COC/C(C)=C/C#N

conformer  shape                                 ΔE (kJ/mol)
1          C1-O2-C3-C4 -180°; O2-C3-C4-C5 -180°  0.0
2          C1-O2-C3-C4 84°; O2-C3-C4-C5 -171°    2.9
3          C1-O2-C3-C4 69°; O2-C3-C4-C5 53°      3.1
4          C1-O2-C3-C4 -177°; O2-C3-C4-C5 53°    4.3